Calculated deprotonation enthalpies (gas phase, 298.15 K, ±0.6 kcal/mol):

NC(=O)C1CCCC1S:

{"ion_formed": "NC(=O)C1CCCC1[S-]", "atom": "S", "deprotonation_enthalpy_kcal_per_mol": 338.3}
{"ion_formed": "NC(=O)[C-]1CCCC1S", "atom": "C", "deprotonation_enthalpy_kcal_per_mol": 364.5}

CC(C)(C)C1C(=O)NC1c1ccc(F)cc1:

{"ion_formed": "CC(C)(C)C1C(=O)[N-]C1c1ccc(F)cc1", "atom": "N", "deprotonation_enthalpy_kcal_per_mol": 349.5}
{"ion_formed": "CC(C)(C)[C-]1C(=O)NC1c1ccc(F)cc1", "atom": "C", "deprotonation_enthalpy_kcal_per_mol": 366.8}

N#CC1(Cc2nccnc2NN)CCCCC1C(=O)O:

{"ion_formed": "N#CC1(Cc2nccnc2NN)CCCCC1C(=O)[O-]", "atom": "O", "deprotonation_enthalpy_kcal_per_mol": 323.5}
{"ion_formed": "N#CC1(Cc2nccnc2[N-]N)CCCCC1C(=O)O", "atom": "N", "deprotonation_enthalpy_kcal_per_mol": 329.7}
{"ion_formed": "N#CC1(Cc2nccnc2NN)CCCC[C-]1C(=O)O", "atom": "C", "deprotonation_enthalpy_kcal_per_mol": 351.9}
{"ion_formed": "N#CC1(Cc2nccnc2N[NH-])CCCCC1C(=O)O", "atom": "N", "deprotonation_enthalpy_kcal_per_mol": 354.4}